Bond dissociation enthalpies, computed (gas phase, 298.15 K, from a machine-learned potential, ±0.6 kcal/mol):

C=CCNS(=O)(=O)CC(C)=O:

{"bond": "C-H", "radicals_formed": "[CH]=CCNS(=O)(=O)CC(C)=O + [H]", "bond_dissociation_enthalpy_kcal_per_mol": 111.7}
{"bond": "C-H", "radicals_formed": "C=[C]CNS(=O)(=O)CC(C)=O + [H]", "bond_dissociation_enthalpy_kcal_per_mol": 109.7}
{"bond": "N-H", "radicals_formed": "C=CC[N]S(=O)(=O)CC(C)=O + [H]", "bond_dissociation_enthalpy_kcal_per_mol": 104.0}
{"bond": "C-H", "radicals_formed": "C=CCNS(=O)(=O)[CH]C(C)=O + [H]", "bond_dissociation_enthalpy_kcal_per_mol": 97.7}
{"bond": "C-H", "radicals_formed": "[CH2]C(=O)CS(=O)(=O)NCC=C + [H]", "bond_dissociation_enthalpy_kcal_per_mol": 96.3}
{"bond": "C-C", "radicals_formed": "[CH]=C + [CH2]NS(=O)(=O)CC(C)=O", "bond_dissociation_enthalpy_kcal_per_mol": 96.2}
{"bond": "C-C", "radicals_formed": "C=CCNS(=O)(=O)C[C]=O + [CH3]", "bond_dissociation_enthalpy_kcal_per_mol": 87.3}
{"bond": "C-C", "radicals_formed": "[CH2]S(=O)(=O)NCC=C + C[C]=O", "bond_dissociation_enthalpy_kcal_per_mol": 85.6}
{"bond": "C-H", "radicals_formed": "C=C[CH]NS(=O)(=O)CC(C)=O + [H]", "bond_dissociation_enthalpy_kcal_per_mol": 81.2}
{"bond": "N-S", "radicals_formed": "C=CC[NH] + CC(=O)C[S](=O)=O", "bond_dissociation_enthalpy_kcal_per_mol": 77.9}
{"bond": "C-N", "radicals_formed": "[CH2]C=C + CC(=O)CS([NH])(=O)=O", "bond_dissociation_enthalpy_kcal_per_mol": 77.1}
{"bond": "C-S", "radicals_formed": "C=CCN[S](=O)=O + [CH2]C(C)=O", "bond_dissociation_enthalpy_kcal_per_mol": 68.3}

FC(F)(F)COCc1ccc(C(F)(F)F)cc1:

{"bond": "C-F", "radicals_formed": "[F] + F[C](F)COCc1ccc(C(F)(F)F)cc1", "bond_dissociation_enthalpy_kcal_per_mol": 126.7}
{"bond": "C-F", "radicals_formed": "F[C](F)c1ccc(COCC(F)(F)F)cc1 + [F]", "bond_dissociation_enthalpy_kcal_per_mol": 118.8}
{"bond": "C-H", "radicals_formed": "FC(F)(F)COCc1c[c]c(C(F)(F)F)cc1 + [H]", "bond_dissociation_enthalpy_kcal_per_mol": 114.1}
{"bond": "C-H", "radicals_formed": "FC(F)(F)COCc1[c]cc(C(F)(F)F)cc1 + [H]", "bond_dissociation_enthalpy_kcal_per_mol": 113.2}
{"bond": "C-C", "radicals_formed": "FC(F)(F)COCc1cc[c]cc1 + F[C](F)F", "bond_dissociation_enthalpy_kcal_per_mol": 110.3}
{"bond": "C-C", "radicals_formed": "[CH2]OCC(F)(F)F + FC(F)(F)c1cc[c]cc1", "bond_dissociation_enthalpy_kcal_per_mol": 100.4}
{"bond": "C-H", "radicals_formed": "FC(F)(F)[CH]OCc1ccc(C(F)(F)F)cc1 + [H]", "bond_dissociation_enthalpy_kcal_per_mol": 96.4}
{"bond": "C-C", "radicals_formed": "F[C](F)F + [CH2]OCc1ccc(C(F)(F)F)cc1", "bond_dissociation_enthalpy_kcal_per_mol": 94.8}
{"bond": "C-O", "radicals_formed": "[CH2]C(F)(F)F + [O]Cc1ccc(C(F)(F)F)cc1", "bond_dissociation_enthalpy_kcal_per_mol": 85.1}
{"bond": "C-H", "radicals_formed": "FC(F)(F)CO[CH]c1ccc(C(F)(F)F)cc1 + [H]", "bond_dissociation_enthalpy_kcal_per_mol": 83.9}
{"bond": "C-O", "radicals_formed": "[O]CC(F)(F)F + [CH2]c1ccc(C(F)(F)F)cc1", "bond_dissociation_enthalpy_kcal_per_mol": 73.4}

CC(C)(C)N1CCC(C2CC2)C1:

{"bond": "C-H", "radicals_formed": "CC(C)(C)N1CCC(C2[CH]C2)C1 + [H]", "bond_dissociation_enthalpy_kcal_per_mol": 108.7}
{"bond": "C-H", "radicals_formed": "CC(C)(C)N1CCC([C]2CC2)C1 + [H]", "bond_dissociation_enthalpy_kcal_per_mol": 106.3}
{"bond": "C-H", "radicals_formed": "[CH2]C(C)(C)N1CCC(C2CC2)C1 + [H]", "bond_dissociation_enthalpy_kcal_per_mol": 102.2}
{"bond": "C-H", "radicals_formed": "CC(C)(C)N1C[CH]C(C2CC2)C1 + [H]", "bond_dissociation_enthalpy_kcal_per_mol": 97.7}
{"bond": "C-C", "radicals_formed": "CC(C)(C)N1C[CH]CC1 + [CH]1CC1", "bond_dissociation_enthalpy_kcal_per_mol": 96.2}
{"bond": "C-H", "radicals_formed": "CC(C)(C)N1CC[C](C2CC2)C1 + [H]", "bond_dissociation_enthalpy_kcal_per_mol": 94.1}
{"bond": "C-H", "radicals_formed": "CC(C)(C)N1[CH]CC(C2CC2)C1 + [H]", "bond_dissociation_enthalpy_kcal_per_mol": 89.2}
{"bond": "C-H", "radicals_formed": "CC(C)(C)N1[CH]C(C2CC2)CC1 + [H]", "bond_dissociation_enthalpy_kcal_per_mol": 89.1}
{"bond": "C-C", "radicals_formed": "[CH3] + C[C](C)N1CCC(C2CC2)C1", "bond_dissociation_enthalpy_kcal_per_mol": 80.0}
{"bond": "C-N", "radicals_formed": "C[C](C)C + C1CC(C2CC2)C[N]1", "bond_dissociation_enthalpy_kcal_per_mol": 74.4}

C=CCN=[N+]=[N-]:

{"bond": "C-H", "radicals_formed": "[CH]=CCN=[N+]=[N-] + [H]", "bond_dissociation_enthalpy_kcal_per_mol": 111.5}
{"bond": "C-H", "radicals_formed": "C=[C]CN=[N+]=[N-] + [H]", "bond_dissociation_enthalpy_kcal_per_mol": 108.9}
{"bond": "C-C", "radicals_formed": "[CH]=C + [CH2]N=[N+]=[N-]", "bond_dissociation_enthalpy_kcal_per_mol": 92.1}
{"bond": "C-H", "radicals_formed": "C=C[CH]N=[N+]=[N-] + [H]", "bond_dissociation_enthalpy_kcal_per_mol": 79.3}
{"bond": "C-N", "radicals_formed": "[CH2]C=C + [N]=[N+]=[N-]", "bond_dissociation_enthalpy_kcal_per_mol": 57.4}

NC(=O)c1ccc(-c2ccccc2)cc1C(N)=O:

{"bond": "C-C", "radicals_formed": "NC(=O)c1c[c]ccc1C(N)=O + [c]1ccccc1", "bond_dissociation_enthalpy_kcal_per_mol": 118.7}
{"bond": "N-H", "radicals_formed": "[NH]C(=O)c1cc(-c2ccccc2)ccc1C(N)=O + [H]", "bond_dissociation_enthalpy_kcal_per_mol": 113.8}
{"bond": "N-H", "radicals_formed": "[NH]C(=O)c1ccc(-c2ccccc2)cc1C(N)=O + [H]", "bond_dissociation_enthalpy_kcal_per_mol": 113.3}
{"bond": "C-H", "radicals_formed": "NC(=O)c1ccc(-c2cc[c]cc2)cc1C(N)=O + [H]", "bond_dissociation_enthalpy_kcal_per_mol": 113.1}
{"bond": "C-H", "radicals_formed": "NC(=O)c1ccc(-c2c[c]ccc2)cc1C(N)=O + [H]", "bond_dissociation_enthalpy_kcal_per_mol": 112.8}
{"bond": "C-H", "radicals_formed": "NC(=O)c1c[c]c(-c2ccccc2)cc1C(N)=O + [H]", "bond_dissociation_enthalpy_kcal_per_mol": 112.8}
{"bond": "C-H", "radicals_formed": "NC(=O)c1ccc(-c2[c]cccc2)cc1C(N)=O + [H]", "bond_dissociation_enthalpy_kcal_per_mol": 112.5}
{"bond": "C-H", "radicals_formed": "NC(=O)c1[c]cc(-c2ccccc2)cc1C(N)=O + [H]", "bond_dissociation_enthalpy_kcal_per_mol": 112.1}
{"bond": "C-H", "radicals_formed": "NC(=O)c1[c]c(-c2ccccc2)ccc1C(N)=O + [H]", "bond_dissociation_enthalpy_kcal_per_mol": 111.8}
{"bond": "C-N", "radicals_formed": "[NH2] + NC(=O)c1cc(-c2ccccc2)ccc1[C]=O", "bond_dissociation_enthalpy_kcal_per_mol": 99.5}
{"bond": "C-N", "radicals_formed": "NC(=O)c1ccc(-c2ccccc2)cc1[C]=O + [NH2]", "bond_dissociation_enthalpy_kcal_per_mol": 98.6}
{"bond": "C-C", "radicals_formed": "N[C]=O + NC(=O)c1[c]ccc(-c2ccccc2)c1", "bond_dissociation_enthalpy_kcal_per_mol": 98.2}
{"bond": "C-C", "radicals_formed": "NC(=O)c1[c]cc(-c2ccccc2)cc1 + N[C]=O", "bond_dissociation_enthalpy_kcal_per_mol": 97.7}

C[Si](C)(C)c1cc(C(N)=O)ccc1C(=O)O:

{"bond": "C-H", "radicals_formed": "C[Si](C)(C)c1cc(C(N)=O)c[c]c1C(=O)O + [H]", "bond_dissociation_enthalpy_kcal_per_mol": 113.1}
{"bond": "C-H", "radicals_formed": "C[Si](C)(C)c1cc(C(N)=O)[c]cc1C(=O)O + [H]", "bond_dissociation_enthalpy_kcal_per_mol": 111.3}
{"bond": "N-H", "radicals_formed": "C[Si](C)(C)c1cc(C([NH])=O)ccc1C(=O)O + [H]", "bond_dissociation_enthalpy_kcal_per_mol": 110.9}
{"bond": "O-H", "radicals_formed": "C[Si](C)(C)c1cc(C(N)=O)ccc1C([O])=O + [H]", "bond_dissociation_enthalpy_kcal_per_mol": 109.7}
{"bond": "C-O", "radicals_formed": "C[Si](C)(C)c1cc(C(N)=O)ccc1[C]=O + [OH]", "bond_dissociation_enthalpy_kcal_per_mol": 108.3}
{"bond": "C-H", "radicals_formed": "C[Si](C)(C)c1[c]c(C(N)=O)ccc1C(=O)O + [H]", "bond_dissociation_enthalpy_kcal_per_mol": 108.1}
{"bond": "C-Si", "radicals_formed": "C[Si](C)C + NC(=O)c1c[c]c(C(=O)O)cc1", "bond_dissociation_enthalpy_kcal_per_mol": 103.7}
{"bond": "C-C", "radicals_formed": "C[Si](C)(C)c1[c]ccc(C(N)=O)c1 + O=[C]O", "bond_dissociation_enthalpy_kcal_per_mol": 103.6}
{"bond": "C-H", "radicals_formed": "[CH2][Si](C)(C)c1cc(C(N)=O)ccc1C(=O)O + [H]", "bond_dissociation_enthalpy_kcal_per_mol": 100.7}
{"bond": "C-C", "radicals_formed": "C[Si](C)(C)c1c[c]ccc1C(=O)O + N[C]=O", "bond_dissociation_enthalpy_kcal_per_mol": 100.0}
{"bond": "C-N", "radicals_formed": "C[Si](C)(C)c1cc([C]=O)ccc1C(=O)O + [NH2]", "bond_dissociation_enthalpy_kcal_per_mol": 98.7}
{"bond": "C-Si", "radicals_formed": "[CH3] + C[Si](C)c1cc(C(N)=O)ccc1C(=O)O", "bond_dissociation_enthalpy_kcal_per_mol": 90.6}

O=[N+]([O-])Cc1cccc(-c2ccc(Cl)cc2)c1:

{"bond": "C-C", "radicals_formed": "O=[N+]([O-])Cc1c[c]ccc1 + Clc1cc[c]cc1", "bond_dissociation_enthalpy_kcal_per_mol": 119.2}
{"bond": "C-H", "radicals_formed": "O=[N+]([O-])Cc1cccc(-c2c[c]c(Cl)cc2)c1 + [H]", "bond_dissociation_enthalpy_kcal_per_mol": 114.5}
{"bond": "C-H", "radicals_formed": "O=[N+]([O-])Cc1[c]ccc(-c2ccc(Cl)cc2)c1 + [H]", "bond_dissociation_enthalpy_kcal_per_mol": 113.8}
{"bond": "C-H", "radicals_formed": "O=[N+]([O-])Cc1[c]c(-c2ccc(Cl)cc2)ccc1 + [H]", "bond_dissociation_enthalpy_kcal_per_mol": 113.4}
{"bond": "C-H", "radicals_formed": "O=[N+]([O-])Cc1c[c]cc(-c2ccc(Cl)cc2)c1 + [H]", "bond_dissociation_enthalpy_kcal_per_mol": 113.2}
{"bond": "C-H", "radicals_formed": "O=[N+]([O-])Cc1cc[c]c(-c2ccc(Cl)cc2)c1 + [H]", "bond_dissociation_enthalpy_kcal_per_mol": 112.9}
{"bond": "C-H", "radicals_formed": "O=[N+]([O-])Cc1cccc(-c2[c]cc(Cl)cc2)c1 + [H]", "bond_dissociation_enthalpy_kcal_per_mol": 112.8}
{"bond": "C-C", "radicals_formed": "[CH2][N+](=O)[O-] + Clc1ccc(-c2c[c]ccc2)cc1", "bond_dissociation_enthalpy_kcal_per_mol": 102.6}
{"bond": "C-Cl", "radicals_formed": "O=[N+]([O-])Cc1cccc(-c2cc[c]cc2)c1 + [Cl]", "bond_dissociation_enthalpy_kcal_per_mol": 97.1}
{"bond": "C-H", "radicals_formed": "O=[N+]([O-])[CH]c1cccc(-c2ccc(Cl)cc2)c1 + [H]", "bond_dissociation_enthalpy_kcal_per_mol": 88.2}
{"bond": "C-N", "radicals_formed": "O=[N+][O-] + [CH2]c1cccc(-c2ccc(Cl)cc2)c1", "bond_dissociation_enthalpy_kcal_per_mol": 48.5}

COc1nc[nH]c1NO:

{"bond": "C-H", "radicals_formed": "COc1n[c][nH]c1NO + [H]", "bond_dissociation_enthalpy_kcal_per_mol": 116.6}
{"bond": "C-O", "radicals_formed": "C[O] + ONc1[c]nc[nH]1", "bond_dissociation_enthalpy_kcal_per_mol": 107.3}
{"bond": "C-H", "radicals_formed": "[CH2]Oc1nc[nH]c1NO + [H]", "bond_dissociation_enthalpy_kcal_per_mol": 98.0}
{"bond": "C-N", "radicals_formed": "COc1[c][nH]cn1 + [NH]O", "bond_dissociation_enthalpy_kcal_per_mol": 89.0}
{"bond": "N-H", "radicals_formed": "COC1=C(NO)[N]C=N1 + [H]", "bond_dissociation_enthalpy_kcal_per_mol": 75.3}
{"bond": "O-H", "radicals_formed": "COc1nc[nH]c1N[O] + [H]", "bond_dissociation_enthalpy_kcal_per_mol": 71.0}
{"bond": "N-H", "radicals_formed": "COc1nc[nH]c1[N]O + [H]", "bond_dissociation_enthalpy_kcal_per_mol": 68.0}
{"bond": "C-O", "radicals_formed": "[CH3] + [O]c1nc[nH]c1NO", "bond_dissociation_enthalpy_kcal_per_mol": 53.7}
{"bond": "N-O", "radicals_formed": "COc1nc[nH]c1[NH] + [OH]", "bond_dissociation_enthalpy_kcal_per_mol": 35.8}